# Reaction enthalpies from bond strengths, calculated (isolated molecules, 298.15 K, bond dissociation enthalpies in kcal/mol, from a machine-learned potential, ±0.6 kcal/mol)

C=Cc1cc(-c2ccc(N)cc2)on1 + OO (hydrogen peroxide) → Nc1ccc(O)cc1 + C=Cc1cc(O)on1
Broken: C-C in C=Cc1cc(-c2ccc(N)cc2)on1 128.3, O-O in OO (hydrogen peroxide) 50.1
Formed: C-O in Nc1ccc(O)cc1 110.5, C-O in C=Cc1cc(O)on1 118.8
ΔH = 178.4 - 229.3 = -50.9 kcal/mol